Isomers of C7H10N2O3 (computed, gas phase, 298.15 K, from a machine-learned potential, ±0.9 kJ/mol)

{"isomer": "C=C(CO/C=C/C(N)=O)C(N)=O", "relative_enthalpy_kj_per_mol": 0}
{"isomer": "C=C(CO/C=C\\C(N)=O)C(N)=O", "relative_enthalpy_kj_per_mol": 3}